Proton affinities of Fc1n[nH]nc1F (computed, isolated molecules, 298.15 K, machine-learned potential, ±1.8 kJ/mol):

ion formed	atom	proton affinity (kJ/mol)
Fc1n[nH][nH+]c1F	N	760.9